## Reaction enthalpies from bond strengths (computed, isolated molecules, 298.15 K, bond dissociation enthalpies in kJ/mol, ±2 kJ/mol)

CC(=O)NC1CCN(C(C)=O)C1 + [H][H] (hydrogen) -> CC(N)=O (acetamide) + CC(=O)N1CCCC1
Broken: N-C in CC(=O)NC1CCN(C(C)=O)C1 398, H-H in [H][H] (hydrogen) 435
Formed: N-H in CC(N)=O (acetamide) 467, C-H in CC(=O)N1CCCC1 414
ΔH = 833 - 881 = -48 kJ/mol

C=CCOC(Cl)C=C + OO (hydrogen peroxide) -> C=CC(Cl)OCO + C=CO (vinyl alcohol)
Broken: C-C in C=CCOC(Cl)C=C 415, O-O in OO (hydrogen peroxide) 210
Formed: C-O in C=CC(Cl)OCO 415, C-O in C=CO (vinyl alcohol) 459
ΔH = 625 - 874 = -249 kJ/mol

CC(C)(C)c1nccc(C(F)(F)F)n1 + Cl (hydrogen chloride) -> FC(F)(F)c1ccnc(Cl)n1 + CC(C)C (isobutane)
Broken: C-C in CC(C)(C)c1nccc(C(F)(F)F)n1 420, Cl-H in Cl (hydrogen chloride) 431
Formed: C-Cl in FC(F)(F)c1ccnc(Cl)n1 391, C-H in CC(C)C (isobutane) 405
ΔH = 851 - 796 = 55 kJ/mol

C=COCC(N)=O + Cl (hydrogen chloride) -> C=COC(Cl)C(N)=O + [H][H] (hydrogen)
Broken: C-H in C=COCC(N)=O 385, Cl-H in Cl (hydrogen chloride) 431
Formed: C-Cl in C=COC(Cl)C(N)=O 310, H-H in [H][H] (hydrogen) 435
ΔH = 816 - 745 = 71 kJ/mol